# Proton affinities of NNc1cnoc1, computed (gas phase, 298.15 K, machine-learned potential, ±0.4 kcal/mol)

ion formed	atom	proton affinity (kcal/mol)
NNc1c[nH+]oc1	N	209.9
[NH3+]Nc1cnoc1	N	200.7
N[NH2+]c1cnoc1	N	199.6